## Electron affinities of radicals, calculated (gas phase, 298.15 K, ±0.5 kcal/mol)

radical,anion,electron affinity (kcal/mol)
[NH]Cc1csc(C(N)=O)n1,[NH-]Cc1csc(C(N)=O)n1,28.0
[NH]C(=O)c1nc(CN)cs1,[NH-]C(=O)c1nc(CN)cs1,77.5
[CH2]C(=O)CC(N)(C#N)CB(O)O,[CH2-]C(=O)CC(N)(C#N)CB(O)O,68.4
CC(=O)[CH]C(N)(C#N)CB(O)O,CC(=O)[CH-]C(N)(C#N)CB(O)O,65.6
CC(=O)CC(N)(C#N)CB([O])O,CC(=O)CC(N)(C#N)CB([O-])O,84.9
C=CC=CC[O],C=CC=CC[O-],48.8
O=C([CH]O)Nc1cccc(CO)c1,O=C([CH-]O)Nc1cccc(CO)c1,35.2
O=C(CO)[N]c1cccc(CO)c1,O=C(CO)[N-]c1cccc(CO)c1,73.2
[O]Cc1cccc(NC(=O)CO)c1,O=C(CO)Nc1cccc(C[O-])c1,57.2